Torsional profiles (calculated, isolated molecules, the rest relaxed at each angle, atoms numbered as in the SMILES, hydrogens last, from a machine-learned potential, ±0.4 kJ/mol):

C[C@@](N)(O)Br

| C1-C2-O4-H11 angle (degrees) | torsional energy (kJ/mol) |
| --- | --- |
| 0 | 12.2 |
| 15 | 8.5 |
| 30 | 4.6 |
| 45 | 1.5 |
| 60 | 0.0 |
| 75 | 0.4 |
| 90 | 2.5 |
| 105 | 5.2 |
| 120 | 7.1 |
| 135 | 7.4 |
| 150 | 6.4 |
| 165 | 5.5 |
| 180 | 5.6 |
| 195 | 6.5 |
| 210 | 7.8 |
| 225 | 8.9 |
| 240 | 9.4 |
| 255 | 9.5 |
| 270 | 9.5 |
| 285 | 10.1 |
| 300 | 11.6 |
| 315 | 13.4 |
| 330 | 14.7 |
| 345 | 14.5 |

N#Cc1ccc([C@@H]2CCC(=O)N2)cc1

| C5-C6-C7-C8 angle (degrees) | torsional energy (kJ/mol) |
| --- | --- |
| 0 | 12.4 |
| 15 | 11.8 |
| 30 | 9.4 |
| 45 | 5.1 |
| 60 | 1.4 |
| 75 | 0.0 |
| 90 | 0.5 |
| 105 | 2.5 |
| 120 | 5.6 |
| 135 | 9.2 |
| 150 | 11.7 |
| 165 | 12.3 |
| 180 | 12.4 |
| 195 | 11.7 |
| 210 | 8.8 |
| 225 | 4.6 |
| 240 | 1.4 |
| 255 | 0.1 |
| 270 | 0.3 |
| 285 | 2.2 |
| 300 | 5.6 |
| 315 | 9.5 |
| 330 | 11.9 |
| 345 | 12.4 |